Enthalpies of isomers of C11H12O2, computed (gas phase, 298.15 K, machine-learned potential, ±2 kJ/mol)

| isomer | ΔH relative to the lowest isomer listed (kJ/mol) |
| --- | --- |
| OCC=C=CCOc1ccccc1 | 222 |
| O=C(CCc1ccccc1)[C@@H]1CO1 | 121 |
| O=C(CC1CC1)Oc1ccccc1 | 67 |
| O=C(O)c1cccc(C2CCC2)c1 | 0 |